Reaction energies (computed, isolated molecules, 298.15 K, machine-learned potential, ±0.05 eV)

reaction,type,heat of reaction (eV)
Cc1c(CNC(=O)Nc2ccccc2)c(O)cc(F)c1[N+](=O)[O-] + O → Cc1c(CN)c(O)cc(F)c1[N+](=O)[O-] + O=C(O)Nc1ccccc1,hydrolysis of the C(=O)-N bond,0.223
Cc1c(CNC(=O)Nc2ccccc2)c(O)cc(F)c1[N+](=O)[O-] + ClCl → Cc1c(CNC(=O)Nc2cccc(Cl)c2)c(O)cc(F)c1[N+](=O)[O-] + Cl,chlorination of the aromatic ring,-1.202
Cc1c(CNC(=O)Nc2ccccc2)c(O)cc(F)c1[N+](=O)[O-] + ClCl → Cc1c(C(Cl)NC(=O)Nc2ccccc2)c(O)cc(F)c1[N+](=O)[O-] + Cl,chlorination of a saturated carbon,-1.081
Cc1c(CNC(=O)Nc2ccccc2)c(O)cc(F)c1[N+](=O)[O-] + ClCl → Cc1c(CNC(=O)Nc2ccc(Cl)cc2)c(O)cc(F)c1[N+](=O)[O-] + Cl,chlorination of the aromatic ring,-1.193